Computed forces (eV/Å, ±0.009) and positions (Å), distorted molecules. Atoms in the order of the SMILES, hydrogens last

**C[S@](=O)c1cccc(/C=C/c2cccs2)c1**

Energy above the relaxed shape: 1.101 eV

atom Fx Fy Fz x y z
C1 0.002 -0.003 0.007 -2.836 0.491 -3.700
S2 -0.014 -0.025 -0.053 -2.311 -1.092 -3.025
O3 0.023 0.017 0.029 -3.094 -1.294 -1.784
C4 -0.576 -0.077 0.915 -0.673 -0.555 -2.534
C5 0.956 0.263 -0.179 0.322 -0.359 -3.490
C6 -0.498 -0.240 -1.330 1.581 0.037 -3.063
C7 7.018 1.633 -5.883 1.836 0.210 -1.705
C8 -10.276 -2.347 10.014 0.964 0.016 -0.860
C9 0.888 0.178 -1.750 1.178 0.156 0.669
C10 -0.118 -0.075 -0.634 0.363 -0.110 1.704
C11 0.040 0.033 0.088 0.701 0.044 3.102
C12 0.039 0.013 -0.019 -0.121 -0.226 4.170
C13 -0.020 -0.011 -0.011 0.494 0.021 5.426
C14 0.002 0.003 0.022 1.775 0.475 5.294
S15 0.012 0.006 -0.022 2.239 0.604 3.650
C16 2.033 0.463 -1.470 -0.430 -0.398 -1.183
H17 0.002 0.000 -0.004 -3.856 0.359 -4.052
H18 0.005 -0.004 0.002 -2.794 1.229 -2.902
H19 0.005 0.011 -0.014 -2.182 0.767 -4.525
H20 0.023 0.014 -0.004 0.119 -0.521 -4.540
H21 -0.029 -0.012 -0.030 2.369 0.200 -3.784
H22 0.128 0.025 -0.146 2.824 0.510 -1.382
H23 0.081 0.045 0.275 2.181 0.517 0.871
H24 -0.018 -0.004 0.016 -0.639 -0.482 1.525
H25 -0.015 -0.005 -0.006 -1.129 -0.590 4.048
H26 0.004 0.003 -0.003 0.012 -0.132 6.378
H27 -0.005 -0.002 -0.011 2.471 0.739 6.072
H28 0.309 0.099 0.197 -1.244 -0.588 -0.497

**O=C(/C=C\C(F)F)CCc1ccccc1**

Energy above the relaxed shape: 1.604 eV

atom Fx Fy Fz x y z
O1 -4.553 0.875 -1.773 -2.033 -0.885 -1.237
C2 2.156 -0.971 1.984 -1.045 -1.160 -0.680
C3 4.356 0.068 -0.205 0.203 -0.837 -1.294
C4 -2.546 -0.051 -1.257 0.502 -0.680 -2.585
C5 -1.855 -1.593 2.330 -0.541 -0.721 -3.686
F6 1.249 -1.399 -1.535 -0.082 -1.354 -4.742
F7 -0.438 2.327 -0.251 -0.834 0.482 -4.115
C8 1.303 -1.760 0.078 -1.042 -1.773 0.702
C9 -4.051 -0.206 -0.969 -1.221 -0.659 1.738
C10 2.691 -5.209 3.569 -0.248 0.443 1.638
C11 1.613 4.649 -1.513 0.982 0.109 2.276
C12 -0.876 -2.258 0.921 2.017 1.149 2.149
C13 -1.146 1.134 -0.355 1.825 2.324 1.459
C14 1.713 1.667 -1.269 0.539 2.557 0.900
C15 -3.522 3.319 -2.894 -0.408 1.561 0.974
H16 -0.726 0.032 0.247 1.125 -0.832 -0.689
H17 1.375 0.176 0.459 1.428 -0.507 -3.062
H18 0.933 0.521 -0.203 -1.493 -1.229 -3.370
H19 -1.392 0.374 -0.501 -0.018 -2.244 0.923
H20 1.061 1.419 0.247 -1.841 -2.598 0.720
H21 1.149 -0.467 0.640 -2.257 -0.236 1.478
H22 0.394 0.665 -0.021 -1.330 -1.174 2.703
H23 -0.249 -0.691 0.251 1.211 -0.750 2.855
H24 0.124 -0.216 -0.009 2.959 1.013 2.658
H25 -0.678 -0.870 0.006 2.605 3.118 1.417
H26 0.003 -1.636 1.181 0.385 3.508 0.274
H27 1.913 0.099 0.845 -1.444 1.681 0.461

**CO/C(COC(C)=O)=N/CCC#N**

Energy above the relaxed shape: 0.563 eV

atom Fx Fy Fz x y z
C1 -0.023 -0.003 -0.016 2.769 1.705 -1.944
O2 0.032 -0.002 -0.012 2.301 1.564 -0.602
C3 -0.011 0.014 0.005 1.046 1.105 -0.473
C4 -0.016 0.005 -0.033 0.651 1.079 0.983
O5 -0.001 0.001 -0.018 0.218 -0.249 1.295
C6 -0.004 0.003 0.004 -0.476 -0.358 2.456
C7 0.004 -0.016 0.035 -0.977 -1.755 2.648
O8 0.001 -0.004 -0.003 -0.665 0.575 3.189
N9 -0.028 0.102 0.052 0.352 0.786 -1.484
C10 0.292 -0.699 -1.004 -1.004 0.321 -1.281
C11 -2.241 2.140 9.015 -1.002 -1.239 -1.539
C12 0.927 0.023 -1.092 -2.351 -1.742 -1.083
N13 0.065 0.102 0.173 -3.392 -2.142 -0.776
H14 0.009 0.003 0.008 3.771 2.109 -1.860
H15 0.002 0.004 0.008 2.780 0.740 -2.445
H16 0.010 -0.008 0.008 2.122 2.380 -2.500
H17 0.005 -0.009 0.005 -0.156 1.785 1.180
H18 0.007 -0.001 0.012 1.503 1.350 1.600
H19 0.000 0.000 -0.019 -1.317 -1.875 3.671
H20 0.000 0.004 0.000 -0.196 -2.475 2.417
H21 -0.004 0.001 -0.009 -1.810 -1.929 1.967
H22 -0.017 -0.420 -0.024 -1.428 0.605 -0.315
H23 0.004 0.161 0.014 -1.632 0.759 -2.055
H24 1.461 -1.618 -5.785 -0.768 -1.495 -2.433
H25 -0.472 0.217 -1.328 -0.306 -1.640 -0.737

**Nc1ccc([C@@H]2CC[C@H](CO)CC2)cc1**

Energy above the relaxed shape: 0.550 eV

atom Fx Fy Fz x y z
N1 1.477 1.716 0.467 -2.697 -4.117 2.488
C2 -1.292 -0.268 -1.280 -2.037 -3.125 1.698
C3 0.516 -0.564 2.922 -2.578 -2.811 0.406
C4 -1.448 -0.113 -3.327 -2.036 -1.744 -0.247
C5 1.773 0.376 2.214 -0.957 -1.014 0.129
C6 0.854 -0.012 1.335 -0.386 0.105 -0.711
C7 -1.514 -1.042 -0.113 1.125 -0.104 -1.043
C8 1.247 -0.352 0.692 1.653 1.032 -1.889
C9 -0.598 0.584 -0.435 1.452 2.375 -1.206
C10 -0.475 0.808 0.859 2.365 2.568 -0.021
O11 1.126 0.454 -0.798 3.723 2.479 -0.344
C12 1.756 -0.578 -0.465 -0.054 2.600 -0.824
C13 -1.222 -0.142 -0.917 -0.548 1.453 0.021
C14 -1.736 -1.119 -1.348 -0.406 -1.333 1.412
C15 -0.268 0.970 -1.630 -0.947 -2.397 2.171
H16 -0.642 -0.963 -0.966 -3.095 -4.839 1.962
H17 0.037 -0.301 0.497 -2.018 -4.515 3.107
H18 0.064 0.096 -0.342 -3.463 -3.349 0.096
H19 0.237 -0.029 0.752 -2.464 -1.523 -1.252
H20 -0.467 0.217 -0.886 -0.937 0.113 -1.622
H21 0.286 0.575 0.274 1.179 -1.079 -1.576
H22 0.276 0.062 -0.091 1.643 -0.221 -0.092
H23 -0.349 -0.038 -0.779 1.138 1.040 -2.825
H24 -0.722 0.399 0.018 2.734 0.832 -2.085
H25 -0.107 -0.046 -0.071 1.738 3.167 -1.911
H26 0.023 -0.862 -0.210 2.151 3.572 0.443
H27 -0.019 0.288 -0.060 2.210 1.788 0.733
H28 -0.500 -0.687 0.690 3.977 3.172 -0.990
H29 -0.147 0.781 0.500 -0.120 3.525 -0.298
H30 -0.157 -0.192 -0.128 -0.631 2.719 -1.737
H31 0.169 -0.238 0.157 -1.612 1.634 0.228
H32 0.289 0.002 0.518 -0.038 1.410 0.964
H33 0.961 0.487 0.628 0.418 -0.780 1.752
H34 0.567 -0.270 1.323 -0.535 -2.635 3.101

**COCC(=O)C(=O)CC#N**

Energy above the relaxed shape: 0.149 eV

atom Fx Fy Fz x y z
C1 2.588 -2.306 0.853 -2.953 0.587 -0.541
O2 0.073 -0.039 -0.013 -1.896 0.855 -1.445
C3 0.006 0.013 -0.036 -0.812 0.001 -1.277
C4 -0.004 0.005 0.024 0.052 0.359 -0.087
O5 0.013 -0.018 -0.020 -0.186 1.247 0.696
C6 -0.003 0.018 0.016 1.314 -0.493 0.099
O7 0.002 -0.004 -0.004 1.552 -1.409 -0.644
C8 0.007 -0.035 -0.001 2.190 -0.079 1.268
C9 -0.067 0.049 -0.004 3.371 -0.923 1.400
N10 0.048 -0.034 0.005 4.309 -1.586 1.513
H11 0.054 -0.027 0.024 -3.313 -0.439 -0.665
H12 -2.770 2.404 -0.856 -3.690 1.223 -0.765
H13 0.042 -0.047 0.007 -2.646 0.744 0.493
H14 -0.002 -0.003 0.014 -0.188 0.058 -2.171
H15 0.001 0.011 -0.002 -1.114 -1.050 -1.176
H16 0.004 0.013 -0.002 2.480 0.963 1.139
H17 0.008 0.000 -0.004 1.595 -0.112 2.181

**C#CCC(=O)O[C@H](C)CB(O)O**

Energy above the relaxed shape: 0.313 eV

atom Fx Fy Fz x y z
C1 0.270 -0.714 0.620 2.103 2.376 -1.475
C2 0.433 -0.754 0.432 2.411 1.482 -0.738
C3 -2.495 0.260 -0.374 2.803 0.387 0.165
C4 1.804 0.003 1.389 1.555 -0.192 0.900
O5 -0.472 0.395 -1.878 1.587 -0.476 2.094
O6 -1.137 -0.291 0.505 0.561 -0.368 0.052
C7 0.599 -2.018 -1.673 -0.687 -0.901 0.659
C8 -0.081 1.652 -1.661 -0.520 -2.450 0.834
C9 0.772 -0.541 -0.658 -1.817 -0.549 -0.283
B10 -0.638 1.174 -0.003 -2.041 0.962 -0.576
O11 0.244 0.101 -0.044 -3.338 1.420 -0.580
O12 0.352 -0.682 -0.023 -1.065 1.890 -0.808
H13 -0.420 1.160 -0.930 1.866 3.169 -2.083
H14 1.067 0.348 0.980 3.448 0.739 0.909
H15 0.486 -0.504 -0.387 3.227 -0.424 -0.385
H16 -0.112 0.904 1.544 -0.790 -0.467 1.599
H17 -0.337 0.112 0.740 -0.309 -2.874 -0.174
H18 0.534 -0.308 0.659 0.312 -2.636 1.468
H19 -0.190 -0.361 0.104 -1.442 -2.826 1.244
H20 -0.068 0.240 0.349 -1.628 -1.077 -1.241
H21 -0.484 -0.204 0.274 -2.726 -0.974 0.099
H22 0.063 -0.351 0.031 -3.377 2.368 -0.763
H23 -0.188 0.380 0.004 -0.194 1.464 -0.823